Enthalpies of isomers of C9H10S (calculated, isolated molecules, 298.15 K, machine-learned potential, ±0.02 eV)

| isomer | enthalpy above the lowest of these (eV) |
| --- | --- |
| C=Cc1ccc(S)c(C)c1 | 0.000 |
| C=Cc1cccc(SC)c1 | 0.181 |
| C=CCc1ccc(S)cc1 | 0.217 |